## Enthalpies of isomers (calculated, isolated molecules, 298.15 K, ±0.011 eV)

### C9H18O2

isomer	ΔH relative to the lowest isomer listed (eV)
CC[C@@H]1CCC[C@@H](OOC)C1	0.010
CC[C@@H]1CCC[C@H](OOC)C1	0.000

### C14H25N5S

isomer	ΔH relative to the lowest isomer listed (eV)
CC(C)(C)[C@@]12CNCN[C@H]1CCN[C@H]2Sc1cc[nH]n1	0.326
CC(C)(C)[C@@]12CNCN[C@H]1CCN[C@@H]2Sc1cc[nH]n1	0.211
CC(C)(C)[C@@]12CNCN[C@@H]1CCN[C@H]2Sc1cc[nH]n1	0.043
CC(C)(C)[C@@]12CNCN[C@@H]1CCN[C@@H]2Sc1cc[nH]n1	0.000